**Calculated proton affinities of CNc1c([N+](=O)[O-])ccnc1C(O)c1cncnn1 (isolated molecules, 298.15 K, ±3 kJ/mol)**

ion formed: atom, proton affinity (kJ/mol)
- C[NH2+]c1c([N+](=O)[O-])ccnc1C(O)c1cncnn1: N, 920
- CNc1c([N+](=O)[O-])ccnc1C(O)c1cncn[nH+]1: N, 916
- CNc1c([N+](=O)[O-])cc[nH+]c1C(O)c1cncnn1: N, 910
- CNc1c([N+](=O)[O-])ccnc1C(O)c1cnc[nH+]n1: N, 888
- CNc1c([N+](=O)[O-])ccnc1C(O)c1c[nH+]cnn1: N, 854